Calculated positions (nm), relaxed molecules. Atoms in the order of the SMILES, hydrogens last

23
C7H14NP
C 0.2257 0.0496 0.2682
C 0.1768 0.0813 0.1276
C 0.0762 -0.0214 0.0778
C 0.0245 0.0086 -0.0636
C -0.0472 0.1355 -0.0679
N -0.1099 0.2328 -0.0711
P -0.0802 -0.1319 -0.1294
C -0.1329 -0.0586 -0.2891
C -0.2341 -0.1066 -0.0329
H 0.1429 0.0507 0.3392
H 0.2994 0.1224 0.3017
H 0.2717 -0.0492 0.2723
H 0.2617 0.0843 0.0588
H 0.1314 0.1805 0.1257
H 0.1217 -0.1207 0.0763
H -0.0086 -0.0260 0.1466
H 0.1097 0.0161 -0.1317
H -0.2049 -0.1257 -0.3357
H -0.0470 -0.0505 -0.3557
H -0.1785 0.0396 -0.2766
H -0.2695 -0.0036 -0.0379
H -0.2182 -0.1346 0.0711
H -0.3106 -0.1725 -0.0736

Bonds of each atom but hydrogen, with their lengths:
C1: C2 0.1522, H10 0.1091, H11 0.1089, H12 0.1091
C2: C1 0.1522, C3 0.1521, H13 0.1093, H14 0.1091
C3: C2 0.1521, C4 0.1535, H15 0.1092, H16 0.1093
C4: C3 0.1535, C5 0.1458, P7 0.1872, H17 0.1093
C5: C4 0.1458, N6 0.1158
N6: C5 0.1158
P7: C4 0.1872, C8 0.1835, C9 0.1834
C8: P7 0.1835, H18 0.1089, H19 0.1090, H20 0.1090
C9: P7 0.1834, H21 0.1090, H22 0.1089, H23 0.1089

Triple bond: C5#N6

SMILES: CCC[C@H](C#N)P(C)C

---

19
C7H7NO4
O 0.0799 0.0727 -0.3129
C -0.0196 0.0143 -0.2788
C -0.0453 -0.0228 -0.1336
N 0.0716 0.0050 -0.0546
C 0.0483 0.0462 0.0762
C -0.0568 0.0311 0.1607
C -0.0136 0.0894 0.2849
C 0.1121 0.1342 0.2651
O 0.1521 0.1078 0.1362
C -0.0868 -0.1703 -0.1302
O -0.1909 -0.2070 -0.1769
O 0.0031 -0.2520 -0.0761
H -0.0981 -0.0162 -0.3492
H -0.1334 0.0341 -0.1016
H 0.1370 0.0642 -0.1047
H -0.1511 -0.0163 0.1395
H -0.0699 0.0966 0.3762
H 0.1841 0.1846 0.3265
H 0.0771 -0.1959 -0.0467

Bonds of each atom but hydrogen, with their lengths:
O1: C2 0.1203
C2: O1 0.1203, C3 0.1521, H13 0.1098
C3: C2 0.1521, N4 0.1438, C10 0.1533, H14 0.1097
N4: C3 0.1438, C5 0.1391, H15 0.1014
C5: N4 0.1391, C6 0.1357, O9 0.1348
C6: C5 0.1357, C7 0.1438, H16 0.1077
C7: C6 0.1438, C8 0.1349, H17 0.1075
C8: C7 0.1349, O9 0.1375, H18 0.1072
O9: C5 0.1348, C8 0.1375
C10: C3 0.1533, O11 0.1199, O12 0.1330
O11: C10 0.1199
O12: C10 0.1330, H19 0.0974

Double bonds: O1=C2, C10=O11
Aromatic bonds: C5:C6, C5:O9, C6:C7, C7:C8, C8:O9

SMILES: O=C[C@H](Nc1ccco1)C(=O)O

---

20
C6H8BNO3S
O -0.1580 -0.3100 -0.0070
N -0.1593 -0.1946 -0.0406
C -0.0619 -0.1084 0.0372
C -0.1444 0.0020 0.1025
B -0.0628 0.1045 0.1915
O 0.0601 0.1538 0.1596
O -0.1210 0.1471 0.3069
C 0.0387 -0.0598 -0.0622
C 0.0259 0.0402 -0.1552
C 0.1401 0.0527 -0.2387
C 0.2372 -0.0384 -0.2079
S 0.1902 -0.1394 -0.0784
H -0.0148 -0.1730 0.1115
H -0.1967 0.0574 0.0240
H -0.2222 -0.0436 0.1638
H 0.0934 0.1206 0.0758
H -0.0661 0.2115 0.3523
H -0.0623 0.1019 -0.1640
H 0.1500 0.1259 -0.3174
H 0.3339 -0.0504 -0.2537

Bonds of each atom but hydrogen, with their lengths:
O1: N2 0.1202
N2: O1 0.1202, C3 0.1516
C3: N2 0.1516, C4 0.1525, C8 0.1495, H13 0.1091
C4: C3 0.1525, B5 0.1584, H14 0.1094, H15 0.1090
B5: C4 0.1584, O6 0.1362, O7 0.1361
O6: B5 0.1362, H16 0.0961
O7: B5 0.1361, H17 0.0960
C8: C3 0.1495, C9 0.1372, S12 0.1719
C9: C8 0.1372, C10 0.1420, H18 0.1080
C10: C9 0.1420, C11 0.1367, H19 0.1079
C11: C10 0.1367, S12 0.1708, H20 0.1077
S12: C8 0.1719, C11 0.1708

Double bond: O1=N2
Aromatic bonds: C8:C9, C8:S12, C9:C10, C10:C11, C11:S12

SMILES: O=N[C@H](CB(O)O)c1cccs1